## Conformers (calculated, isolated molecules, atoms numbered as in the SMILES, hydrogens last, ±0.004 eV)

### O=C[C@@H](/C=C/c1cccs1)C(F)F

conformer  shape                                                                       ΔE (eV)
1          O1-C2-C3-C4 9°; C2-C3-C4-C5 -129°; C4-C5-C6-C7 -178°; C2-C3-C11-F12 -57°    0.000
2          O1-C2-C3-C4 160°; C2-C3-C4-C5 -116°; C4-C5-C6-C7 -179°; C2-C3-C11-F12 -64°  0.001
3          O1-C2-C3-C4 -102°; C2-C3-C4-C5 26°; C4-C5-C6-C7 -13°; C2-C3-C11-F12 66°     0.027
4          O1-C2-C3-C4 98°; C2-C3-C4-C5 104°; C4-C5-C6-C7 -179°; C2-C3-C11-F12 63°     0.031
5          O1-C2-C3-C4 7°; C2-C3-C4-C5 -127°; C4-C5-C6-C7 -6°; C2-C3-C11-F12 -58°      0.041

### C#CCc1cccnc1C=C

conformer  shape                                  ΔE (eV)
1          C2-C3-C4-C5 0°; N8-C9-C10-C11 -1°      0.000
2          C2-C3-C4-C5 107°; N8-C9-C10-C11 8°     0.019
3          C2-C3-C4-C5 86°; N8-C9-C10-C11 -146°   0.082
4          C2-C3-C4-C5 -21°; N8-C9-C10-C11 -150°  0.091
5          C2-C3-C4-C5 109°; N8-C9-C10-C11 128°   0.183

### Nc1[nH]ncc1NC(=O)[C@@H]1CC[C@@H]1O[C@@H]1C[C@@H]2CCN[C@H]2CO1

conformer  shape                                                                                                                                                                                                                                ΔE (eV)
1          H24-N1-C2-N3 153°; C5-C6-N7-C8 -20°; C6-N7-C8-O9 10°; N7-C8-C10-C11 174°; C12-C13-O14-C15 153°; O14 on C15 equatorial; C18 on C17 equatorial; N20 on C21 equatorial; hydrogen bond N7-H···O23 2.06 Å                                 0.000
2          H24-N1-C2-N3 157°; C5-C6-N7-C8 -23°; C6-N7-C8-O9 10°; N7-C8-C10-C11 176°; C12-C13-O14-C15 153°; O14 on C15 equatorial; C18 on C17 equatorial; N20 on C21 equatorial; hydrogen bond N7-H···O23 2.07 Å                                 0.043
3          H24-N1-C2-N3 152°; C5-C6-N7-C8 -149°; C6-N7-C8-O9 1°; N7-C8-C10-C11 -138°; C12-C13-O14-C15 155°; hydrogen bond N1-H···O9 1.92 Å                                                                                                      0.118
4          H24-N1-C2-N3 -25°; C5-C6-N7-C8 146°; C6-N7-C8-O9 3°; N7-C8-C10-C11 118°; C12-C13-O14-C15 61°; O14 on C15 equatorial; C18 on C17 equatorial; N20 on C21 equatorial; hydrogen bond N1-H···O9 1.93 Å; hydrogen bond N7-H···O14 1.87 Å   0.155
5          H24-N1-C2-N3 57°; C5-C6-N7-C8 -35°; C6-N7-C8-O9 3°; N7-C8-C10-C11 143°; C12-C13-O14-C15 122°; O14 on C15 equatorial; C18 on C17 equatorial; N20 on C21 equatorial; hydrogen bond N1-H···O23 2.15 Å; hydrogen bond N7-H···O23 2.13 Å  0.205

### Nc1[nH]ncc1NC(=O)[C@@H]1CC[C@@H]1O[C@H]1C[C@H]2CCN[C@@H]2CO1

conformer  shape                                                                                                                                                                                                                                 ΔE (eV)
1          H24-N1-C2-N3 -148°; C5-C6-N7-C8 143°; C6-N7-C8-O9 7°; N7-C8-C10-C11 174°; C12-C13-O14-C15 159°; O14 on C15 equatorial; C18 on C17 equatorial; N20 on C21 equatorial; hydrogen bond N1-H···O9 1.95 Å; hydrogen bond N7-H···O23 1.97 Å  0.000
2          H24-N1-C2-N3 -148°; C5-C6-N7-C8 145°; C6-N7-C8-O9 2°; N7-C8-C10-C11 116°; C12-C13-O14-C15 83°; O14 on C15 equatorial; C18 on C17 equatorial; N20 on C21 equatorial; hydrogen bond N1-H···O9 1.94 Å; hydrogen bond N7-H···O14 1.86 Å   0.072
3          H24-N1-C2-N3 24°; C5-C6-N7-C8 -147°; C6-N7-C8-O9 -1°; N7-C8-C10-C11 114°; C12-C13-O14-C15 87°; O14 on C15 equatorial; C18 on C17 equatorial; N20 on C21 equatorial; hydrogen bond N1-H···O9 1.93 Å; hydrogen bond N7-H···O14 1.86 Å   0.073
4          H24-N1-C2-N3 24°; C5-C6-N7-C8 -147°; C6-N7-C8-O9 -1°; N7-C8-C10-C11 131°; C12-C13-O14-C15 112°; O14 on C15 equatorial; C18 on C17 equatorial; N20 on C21 equatorial; hydrogen bond N1-H···O9 1.93 Å; hydrogen bond N7-H···O14 1.88 Å  0.113
5          H24-N1-C2-N3 84°; C5-C6-N7-C8 146°; C6-N7-C8-O9 4°; N7-C8-C10-C11 125°; C12-C13-O14-C15 153°; O14 on C15 equatorial; C18 on C17 equatorial; N20 on C21 equatorial; hydrogen bond N1-H···O9 1.96 Å; hydrogen bond N7-H···O14 1.91 Å    0.155

### CCCC(C)(C)Cl

conformer  shape                               ΔE (eV)
1          C1-C2-C3-C4 178°; C2-C3-C4-C5 55°   0.000
2          C1-C2-C3-C4 180°; C2-C3-C4-C5 63°   0.019
3          C1-C2-C3-C4 -93°; C2-C3-C4-C5 53°   0.085
4          C1-C2-C3-C4 -95°; C2-C3-C4-C5 58°   0.113
5          C1-C2-C3-C4 -65°; C2-C3-C4-C5 -50°  0.128

### NC(=O)[C@@H]1CC[C@H](CC(=O)O)C1

conformer  shape                                                                                                                          ΔE (eV)
1          H13-N1-C2-O3 179°; N1-C2-C4-C5 -90°; C6-C7-C8-C9 -176°; C7-C8-C9-O10 -85°; C8-C9-O11-H23 -3°; hydrogen bond O11-H···O3 1.78 Å  0.000
2          H13-N1-C2-O3 3°; N1-C2-C4-C5 -142°; C6-C7-C8-C9 174°; C7-C8-C9-O10 1°; C8-C9-O11-H23 -180°                                     0.066
3          H13-N1-C2-O3 173°; N1-C2-C4-C5 -108°; C6-C7-C8-C9 175°; C7-C8-C9-O10 -9°; C8-C9-O11-H23 179°                                   0.073
4          H13-N1-C2-O3 3°; N1-C2-C4-C5 -152°; C6-C7-C8-C9 177°; C7-C8-C9-O10 -8°; C8-C9-O11-H23 179°                                     0.076
5          H13-N1-C2-O3 1°; N1-C2-C4-C5 -96°; C6-C7-C8-C9 69°; C7-C8-C9-O10 9°; C8-C9-O11-H23 -179°                                       0.076